Isomers (computed, gas phase, 298.15 K, ±0.2 kcal/mol):

C9H9NO

| isomer | ΔH relative to the lowest isomer listed (kcal/mol) |
| --- | --- |
| O=C[C@H]1N[C@@H]1c1ccccc1 | 0.0 |
| O=C[C@H]1N[C@H]1c1ccccc1 | 2.7 |

C7H13NS

| isomer | ΔH relative to the lowest isomer listed (kcal/mol) |
| --- | --- |
| CS[C@H]1CCC=C[C@@H]1N | 0.0 |
| CS[C@H]1CCC=C[C@H]1N | 0.3 |